Conformers, computed (gas phase, atoms numbered as in the SMILES, hydrogens last, from a machine-learned potential, ±0.004 eV)

CC(=O)C/C=C(\O)Cc1ccc(C)cc1:

conformer: shape, energy above the lowest (eV)
- 1: C1-C2-C4-C5 -95°; C2-C4-C5-C6 -69°; C5-C6-O7-H22 21°; C5-C6-C8-C9 1°; C6-C8-C9-C10 -92°; hydrogen bond O7-H···O3 1.86 Å, 0.000
- 2: C1-C2-C4-C5 -95°; C2-C4-C5-C6 -68°; C5-C6-O7-H22 21°; C5-C6-C8-C9 1°; C6-C8-C9-C10 -93°; hydrogen bond O7-H···O3 1.86 Å, 0.000
- 3: C1-C2-C4-C5 -97°; C2-C4-C5-C6 -68°; C5-C6-O7-H22 22°; C5-C6-C8-C9 -109°; C6-C8-C9-C10 -77°; hydrogen bond O7-H···O3 1.84 Å, 0.026
- 4: C1-C2-C4-C5 -95°; C2-C4-C5-C6 -67°; C5-C6-O7-H22 22°; C5-C6-C8-C9 -110°; C6-C8-C9-C10 -82°; hydrogen bond O7-H···O3 1.85 Å, 0.026
- 5: C1-C2-C4-C5 97°; C2-C4-C5-C6 68°; C5-C6-O7-H22 -19°; C5-C6-C8-C9 -112°; C6-C8-C9-C10 -82°; hydrogen bond O7-H···O3 1.85 Å, 0.039

C[Si](C)(C)[C@@H]1C=C[C@@H](Oc2ccccc2)C=C1:

- 1: C1-Si2-C5-C6 -59°; C7-C8-O9-C10 -160°; C8-O9-C10-C11 -3°, 0.000
- 2: C1-Si2-C5-C6 -178°; C7-C8-O9-C10 64°; C8-O9-C10-C11 0°, 0.050

CCCC(=S)OCF:

- 1: C1-C2-C3-C4 60°; C2-C3-C4-S5 -116°; C3-C4-O6-C7 -176°; C4-O6-C7-F8 81°, 0.000
- 2: C1-C2-C3-C4 62°; C2-C3-C4-S5 -115°; C3-C4-O6-C7 -180°; C4-O6-C7-F8 -81°, 0.010
- 3: C1-C2-C3-C4 -179°; C2-C3-C4-S5 -99°; C3-C4-O6-C7 -178°; C4-O6-C7-F8 179°, 0.011
- 4: C1-C2-C3-C4 180°; C2-C3-C4-S5 88°; C3-C4-O6-C7 -6°; C4-O6-C7-F8 -75°, 0.278
- 5: C1-C2-C3-C4 69°; C2-C3-C4-S5 -97°; C3-C4-O6-C7 13°; C4-O6-C7-F8 72°, 0.304